**Calculated isomers (gas phase, 298.15 K)**

C5H5ClN2O (±0.8 kJ/mol)

| isomer | enthalpy above the lowest of these (kJ/mol) |
| --- | --- |
| N#CC[C@H]1C(=O)N[C@H]1Cl | 1 |
| N#CC[C@H]1C(=O)N[C@@H]1Cl | 0 |

C6H6BNO3 (±2 kJ/mol)

| isomer | enthalpy above the lowest of these (kJ/mol) |
| --- | --- |
| O=Cc1ccc(B(O)O)nc1 | 19 |
| N#CCc1ccc(B(O)O)o1 | 34 |
| O=C(B(O)O)c1ccccn1 | 0 |
| C#CCc1cc(B(O)O)on1 | 258 |

C10H15F3O6S (±1.3 kJ/mol)

| isomer | enthalpy above the lowest of these (kJ/mol) |
| --- | --- |
| CS(=O)(=O)[C@H]1[C@H](OC(F)(F)F)CC[C@H](C(=O)O)C[C@H]1O | 0 |
| CS(=O)(=O)[C@H]1[C@H](OC(F)(F)F)CC[C@@H](C(=O)O)C[C@H]1O | 9 |
| CS(=O)(=O)[C@H]1[C@@H](O)C[C@H](C(=O)O)CC[C@H]1OC(F)(F)F | 8 |
| CS(=O)(=O)[C@H]1[C@H](O)C[C@H](C(=O)O)CC[C@@H]1OC(F)(F)F | 1 |

C9H9F3O3 (±3 kJ/mol)

| isomer | enthalpy above the lowest of these (kJ/mol) |
| --- | --- |
| CC(=O)O[C@@H]1C=C[C@H](OC(F)(F)F)C=C1 | 36 |
| C#CC[C@H](C=C)OC(=O)COC(F)(F)F | 203 |
| O=C(O)C[C@@H]1C=C[C@H](OC(F)(F)F)C=C1 | 0 |
| COC(=O)[C@@H]1C=C[C@@H](OC(F)(F)F)C=C1 | 52 |